Calculated bond lengths and angles of S[C@@H]1C=CCC1 (gas phase, atoms numbered as in the SMILES, hydrogens last)

bond: length (Å)
S1-C2: 1.829
C2-C3: 1.501
C3=C4: 1.335
C4-C5: 1.505
C5-C6: 1.538
C6-C2: 1.539

angle: value (degrees)
S1-C2-C3: 110.9
S1-C2-C6: 114.8
C3-C2-C6: 103.0
C2-C3-C4: 111.4
C3-C4-C5: 111.9
C4-C5-C6: 102.8
C5-C6-C2: 105.3